**Calculated conformers (isolated molecules, atoms numbered as in the SMILES, hydrogens last, from a machine-learned potential, ±0.1 kcal/mol)**

C=C(F)CO/C=C\c1ccncc1

conformer	shape	relative energy (kcal/mol)
1	C1-C2-C4-O5 -1°; C2-C4-O5-C6 -81°; C4-O5-C6-C7 169°; C6-C7-C8-C9 -1°	0.00
2	C1-C2-C4-O5 -2°; C2-C4-O5-C6 -82°; C4-O5-C6-C7 166°; C6-C7-C8-C9 -178°	0.01
3	C1-C2-C4-O5 -119°; C2-C4-O5-C6 72°; C4-O5-C6-C7 -171°; C6-C7-C8-C9 177°	0.81
4	C1-C2-C4-O5 -118°; C2-C4-O5-C6 75°; C4-O5-C6-C7 -170°; C6-C7-C8-C9 3°	0.82
5	C1-C2-C4-O5 -5°; C2-C4-O5-C6 170°; C4-O5-C6-C7 174°; C6-C7-C8-C9 -8°	0.96

C=C(N)CO/C=C/B(O)O

conformer	shape	relative energy (kcal/mol)
1	C1-C2-N3-H13 -147°; C1-C2-C4-O5 132°; C2-C4-O5-C6 177°; C4-O5-C6-C7 1°; C6-C7-B8-O9 180°	0.00
2	C1-C2-N3-H13 152°; C1-C2-C4-O5 -142°; C2-C4-O5-C6 76°; C4-O5-C6-C7 -3°; C6-C7-B8-O9 -1°	0.17
3	C1-C2-N3-H13 -147°; C1-C2-C4-O5 132°; C2-C4-O5-C6 177°; C4-O5-C6-C7 1°; C6-C7-B8-O9 178°	1.15

C=C(N)CO/C=C/C1CC1

conformer	shape	relative energy (kcal/mol)
1	C1-C2-N3-H13 147°; C1-C2-C4-O5 -132°; C2-C4-O5-C6 -177°; C4-O5-C6-C7 -2°; C6-C7-C8-C9 31°	0.00
2	C1-C2-N3-H13 -152°; C1-C2-C4-O5 142°; C2-C4-O5-C6 -75°; C4-O5-C6-C7 2°; C6-C7-C8-C9 101°	0.22
3	C1-C2-N3-H13 -153°; C1-C2-C4-O5 142°; C2-C4-O5-C6 -75°; C4-O5-C6-C7 3°; C6-C7-C8-C9 -30°	0.30
4	C1-C2-N3-H13 20°; C1-C2-C4-O5 -132°; C2-C4-O5-C6 68°; C4-O5-C6-C7 -173°; C6-C7-C8-C9 -101°	0.81
5	C1-C2-N3-H13 20°; C1-C2-C4-O5 -132°; C2-C4-O5-C6 69°; C4-O5-C6-C7 -174°; C6-C7-C8-C9 99°	0.95